Electron affinities of radicals, computed (isolated molecules, 298.15 K, ±1.8 kJ/mol)

| radical | anion | electron affinity (kJ/mol) |
| --- | --- | --- |
| CC#C[CH]C(=O)O | CC#C[CH-]C(=O)O | 187 |
| CC#CCC([O])=O | CC#CCC(=O)[O-] | 338 |
| CN(C)CC(C)(C)C[NH] | CN(C)CC(C)(C)C[NH-] | 90 |
| CS[CH]S(=O)(=O)O | CS[CH-]S(=O)(=O)O | 228 |
| CSCS([O])(=O)=O | CSCS(=O)(=O)[O-] | 420 |
| [O]CCc1nnon1 | [O-]CCc1nnon1 | 239 |